# Conformers of N[C@H](CC(F)F)N=O, computed (gas phase, atoms numbered as in the SMILES, hydrogens last, ±0.1 kcal/mol)

conformer	shape	ΔE (kcal/mol)
1	H9-N1-C2-C3 69°; N1-C2-C3-C4 66°; C2-C3-C4-F5 -179°; N1-C2-N7-O8 7°	0.00
2	H9-N1-C2-C3 64°; N1-C2-C3-C4 65°; C2-C3-C4-F5 -178°; N1-C2-N7-O8 -120°	1.37
3	H9-N1-C2-C3 55°; N1-C2-C3-C4 -72°; C2-C3-C4-F5 -180°; N1-C2-N7-O8 -5°	1.62
4	H9-N1-C2-C3 168°; N1-C2-C3-C4 55°; C2-C3-C4-F5 -83°; N1-C2-N7-O8 -3°	2.17
5	H9-N1-C2-C3 178°; N1-C2-C3-C4 -68°; C2-C3-C4-F5 -179°; N1-C2-N7-O8 -112°	2.54